Computed bonds broken and formed (gas phase, 298.15 K, bond dissociation enthalpies in kJ/mol, from a machine-learned potential, ±2 kJ/mol):

CC(C)CC#CS(C)(=O)=O + N -> CC(C)CN + C#CS(C)(=O)=O
Broken: C-C in CC(C)CC#CS(C)(=O)=O 538.6, N-H in N 448.6
Formed: C-N in CC(C)CN 358.1, C-H in C#CS(C)(=O)=O 558.8
ΔH = 987.2 - 916.9 = 70.3 kJ/mol